**Torsional energies, calculated (gas phase, the rest relaxed at each angle, atoms numbered as in the SMILES, hydrogens last, machine-learned potential, ±0.004 eV)**

C[S@@](=O)CC=O:

S2-C4-C5-O6 angle (degrees),torsional energy (eV)
0,0.174
60,0.082
120,0.007
180,0.096
240,0.115
300,0.202

CP(C)[C@@H]1CC[C@@H]1[N+](=O)[O-]:

C1-P2-C4-C5 angle (degrees),torsional energy (eV)
0,0.300
60,0.077
120,0.229
180,0.000
240,0.165
300,0.064

N#Cc1ccc([C@@H]2C=COC2)cc1:

C5-C6-C7-C8 angle (degrees),torsional energy (eV)
0,0.047
60,0.000
120,0.116
180,0.046
240,0.000
300,0.115

NC(=O)[C@@H]1NC(=O)NC1=O:

N1-C2-C4-N5 angle (degrees),torsional energy (eV)
0,0.265
60,0.287
120,0.122
180,0.022
240,0.269
300,0.414